Electron affinities of radicals, computed (gas phase, 298.15 K, from a machine-learned potential, ±0.5 kcal/mol):

| radical | anion | electron affinity (kcal/mol) |
| --- | --- | --- |
| O=C([CH]Cl)OCO | O=C([CH-]Cl)OCO | 52.5 |
| [O]c1ccnc(Br)n1 | [O-]c1ccnc(Br)n1 | 90.2 |
| O=C[CH]NCCO | O=C[CH-]NCCO | 37.3 |
| O=CC[N]CCO | O=CC[N-]CCO | 41.3 |
| [O]CCNCC=O | O=CCNCC[O-] | 53.9 |
| [O]B(O)c1ccnnn1 | [O-]B(O)c1ccnnn1 | 87.0 |
| [CH2]C(=O)S(C)=O | [CH2-]C(=O)S(C)=O | 63.0 |
| [CH2]S(=O)C(C)=O | [CH2-]S(=O)C(C)=O | 48.0 |
| O=C1OCC[C]1C1CC1 | O=C1OCC[C-]1C1CC1 | 35.5 |
| C[N]C(=O)C(N)CC#N | C[N-]C(=O)C(N)CC#N | 73.8 |
| CNC(=O)[C](N)CC#N | CNC(=O)[C-](N)CC#N | 35.2 |
| CNC(=O)C([NH])CC#N | CNC(=O)C([NH-])CC#N | 47.9 |
| CNC(=O)C(N)[CH]C#N | CNC(=O)C(N)[CH-]C#N | 45.2 |
| C=NC(=O)[CH]CO | C=NC(=O)[CH-]CO | 56.0 |
| C=NC(=O)CC[O] | C=NC(=O)CC[O-] | 49.7 |
| O=C(OCBr)[C](O)O | O=C(OCBr)[C-](O)O | 35.7 |
| [O]C(O)C(=O)OCBr | O=C(OCBr)C([O-])O | 74.6 |
| [NH]C(=O)c1nn[nH]n1 | [NH-]C(=O)c1nn[nH]n1 | 75.2 |
| NC(=O)C1=N[N]N=N1 | NC(=O)c1nn[n-]n1 | 105.8 |
| C1=CC2=C(CCC2)[N]1 | c1cc2c([n-]1)CCC2 | 44.8 |